Conformers (calculated, gas phase, atoms numbered as in the SMILES, hydrogens last, from a machine-learned potential, ±0.4 kJ/mol):

CP(C)c1ccc(Br)c(NC(=O)c2c[nH]nn2)c1

conformer,shape,energy above the lowest (kJ/mol)
1,C1-P2-C4-C5 71°; C7-C9-N10-C11 178°; C9-N10-C11-O12 1°; N10-C11-C13-C14 179°; hydrogen bond N10-H···N17 2.24 Å,0.0
2,C1-P2-C4-C5 28°; C7-C9-N10-C11 -173°; C9-N10-C11-O12 -2°; N10-C11-C13-C14 -180°,1.2
3,C1-P2-C4-C5 53°; C7-C9-N10-C11 -180°; C9-N10-C11-O12 0°; N10-C11-C13-C14 180°,3.2
4,C1-P2-C4-C5 131°; C7-C9-N10-C11 -69°; C9-N10-C11-O12 2°; N10-C11-C13-C14 -178°,19.9
5,C1-P2-C4-C5 50°; C7-C9-N10-C11 67°; C9-N10-C11-O12 -3°; N10-C11-C13-C14 178°,20.0

CP(C)c1ccc(Br)cn1

conformer,shape,energy above the lowest (kJ/mol)
1,C1-P2-C4-C5 130°,0.0
2,C1-P2-C4-C5 50°,12.4

CP(C)c1ccc(C(=O)[C@@H]2CCOC2)cc1

conformer,shape,energy above the lowest (kJ/mol)
1,C1-P2-C4-C5 116°; C6-C7-C8-O9 3°; C7-C8-C10-C11 -175°,0.0
2,C1-P2-C4-C5 -13°; C6-C7-C8-O9 1°; C7-C8-C10-C11 -172°,0.1
3,C1-P2-C4-C5 142°; C6-C7-C8-O9 1°; C7-C8-C10-C11 -172°,0.8
4,C1-P2-C4-C5 -54°; C6-C7-C8-O9 3°; C7-C8-C10-C11 -79°,2.6
5,C1-P2-C4-C5 46°; C6-C7-C8-O9 -174°; C7-C8-C10-C11 -80°,3.4

CP(C)c1ccc(C(F)(F)F)nc1

conformer,shape,energy above the lowest (kJ/mol)
1,C1-P2-C4-C5 170°; C6-C7-C8-F9 -119°,0.0
2,C1-P2-C4-C5 51°; C6-C7-C8-F9 -1°,0.4
3,C1-P2-C4-C5 43°; C6-C7-C8-F9 -124°,0.6

CP(C)c1ccc(C(N)=O)c(C(=O)Oc2nc(CO)n[nH]2)c1

conformer,shape,energy above the lowest (kJ/mol)
1,C1-P2-C4-C5 129°; C6-C7-C8-N9 40°; C7-C8-N9-H31 177°; C7-C11-C12-O13 -131°; C11-C12-O14-C15 -163°; hydrogen bond O19-H···N20 2.13 Å; hydrogen bond N21-H···O10 2.10 Å,0.0
2,C1-P2-C4-C5 170°; C6-C7-C8-N9 47°; C7-C8-N9-H31 17°; C7-C11-C12-O13 63°; C11-C12-O14-C15 22°; hydrogen bond N21-H···O10 1.96 Å,1.1
3,C1-P2-C4-C5 119°; C6-C7-C8-N9 40°; C7-C8-N9-H31 173°; C7-C11-C12-O13 -135°; C11-C12-O14-C15 -172°; hydrogen bond O19-H···N20 2.12 Å; hydrogen bond N21-H···O13 2.09 Å,2.6
4,C1-P2-C4-C5 131°; C6-C7-C8-N9 54°; C7-C8-N9-H31 174°; C7-C11-C12-O13 32°; C11-C12-O14-C15 -176°; hydrogen bond O19-H···N20 2.14 Å; hydrogen bond N21-H···O13 2.09 Å,6.1